**Enthalpies of isomers (computed, isolated molecules, 298.15 K)**

C5H6O5 (±0.2 kcal/mol)

isomer,ΔH relative to the lowest isomer listed (kcal/mol)
O=C(O)/C=C/OCC(=O)O,0.0
O=C(O)/C=C\OCC(=O)O,1.4

C16H25N3OSi (±0.9 kcal/mol)

isomer,ΔH relative to the lowest isomer listed (kcal/mol)
CC(=O)Nc1cc(C)ccc1[C@@H](C#N)N(C)C[Si](C)(C)C,0.0
C#CN(O)C[Si@@](CC)(CC(C)C)c1ncc2c(n1)CCC2,93.6